Calculated bond dissociation enthalpy by substituent (isolated molecules, 298.15 K, ±2 kJ/mol)

substituent: molecule, product, bond dissociation enthalpy (kJ/mol)
vinyl: C=CCC#CCCO, C=C[CH]C#CCCO + [H], 329.4
ethynyl: C#CCC#CCCO, C#C[CH]C#CCCO + [H], 337.9
dimethylamino: CN(C)CC#CCCO, CN(C)[CH]C#CCCO + [H], 340.6
amino: NCC#CCCO, N[CH]C#CCCO + [H], 341.4
formyl: O=CCC#CCCO, O=C[CH]C#CCCO + [H], 346.2
cyano: N#CCC#CCCO, N#C[CH]C#CCCO + [H], 348.7
acetyl: CC(=O)CC#CCCO, CC(=O)[CH]C#CCCO + [H], 349.1
hydroxy: OCC#CCCO, O[CH]C#CCCO + [H], 350.5
mercapto: OCCC#CCS, OCCC#C[CH]S + [H], 352.9
carboxy: O=C(O)CC#CCCO, O=C(O)[CH]C#CCCO + [H], 354.4
methoxy: COCC#CCCO, CO[CH]C#CCCO + [H], 357.6
cyclopropyl: OCCC#CCC1CC1, OCCC#C[CH]C1CC1 + [H], 361.3
nitro: O=[N+]([O-])CC#CCCO, O=[N+]([O-])[CH]C#CCCO + [H], 361.9
benzyl: OCCC#CCCc1ccccc1, OCCC#C[CH]Cc1ccccc1 + [H], 371.2
ethyl: CCCC#CCCO, CC[CH]C#CCCO + [H], 372.1
acetoxy: CC(=O)OCC#CCCO, CC(=O)O[CH]C#CCCO + [H], 372.2
fluoro: OCCC#CCF, OCCC#C[CH]F + [H], 372.7
isopropyl: CC(C)CC#CCCO, CC(C)[CH]C#CCCO + [H], 375.0
tert-butyl: CC(C)(C)CC#CCCO, CC(C)(C)[CH]C#CCCO + [H], 376.2
methylsulfonyl: CS(=O)(=O)CC#CCCO, CS(=O)(=O)[CH]C#CCCO + [H], 377.0

dimethylamino: CN(C)c1cnc(S(C)(=O)=O)cn1, CN(C)c1[c]nc(S(C)(=O)=O)cn1 + [H], 438.0
amino: CS(=O)(=O)c1cnc(N)cn1, CS(=O)(=O)c1cnc(N)[c]n1 + [H], 445.9
methyl: Cc1cnc(S(C)(=O)=O)cn1, Cc1[c]nc(S(C)(=O)=O)cn1 + [H], 451.9
methylthio: CSc1cnc(S(C)(=O)=O)cn1, CSc1[c]nc(S(C)(=O)=O)cn1 + [H], 452.2
cyclopropyl: CS(=O)(=O)c1cnc(C2CC2)cn1, CS(=O)(=O)c1cnc(C2CC2)[c]n1 + [H], 452.3
ethyl: CCc1cnc(S(C)(=O)=O)cn1, CCc1[c]nc(S(C)(=O)=O)cn1 + [H], 452.4
benzyl: CS(=O)(=O)c1cnc(Cc2ccccc2)cn1, CS(=O)(=O)c1cnc(Cc2ccccc2)[c]n1 + [H], 452.5
hydroxymethyl: CS(=O)(=O)c1cnc(CO)cn1, CS(=O)(=O)c1cnc(CO)[c]n1 + [H], 452.6
isopropyl: CC(C)c1cnc(S(C)(=O)=O)cn1, CC(C)c1[c]nc(S(C)(=O)=O)cn1 + [H], 452.9
mercapto: CS(=O)(=O)c1cnc(S)cn1, CS(=O)(=O)c1cnc(S)[c]n1 + [H], 453.3
aminomethyl: CS(=O)(=O)c1cnc(CN)cn1, CS(=O)(=O)c1cnc(CN)[c]n1 + [H], 453.8
H: CS(=O)(=O)c1cnccn1, CS(=O)(=O)c1cnc[c]n1 + [H], 455.0
fluoro: CS(=O)(=O)c1cnc(F)cn1, CS(=O)(=O)c1cnc(F)[c]n1 + [H], 458.6
chloro: CS(=O)(=O)c1cnc(Cl)cn1, CS(=O)(=O)c1cnc(Cl)[c]n1 + [H], 459.4
bromo: CS(=O)(=O)c1cnc(Br)cn1, CS(=O)(=O)c1cnc(Br)[c]n1 + [H], 459.7
trifluoromethyl: CS(=O)(=O)c1cnc(C(F)(F)F)cn1, CS(=O)(=O)c1cnc(C(F)(F)F)[c]n1 + [H], 460.1
cyano: CS(=O)(=O)c1cnc(C#N)cn1, CS(=O)(=O)c1cnc(C#N)[c]n1 + [H], 460.3
formyl: CS(=O)(=O)c1cnc(C=O)cn1, CS(=O)(=O)c1cnc(C=O)[c]n1 + [H], 462.0
nitro: CS(=O)(=O)c1cnc([N+](=O)[O-])cn1, CS(=O)(=O)c1cnc([N+](=O)[O-])[c]n1 + [H], 463.8
carbamoyl: CS(=O)(=O)c1cnc(C(N)=O)cn1, CS(=O)(=O)c1cnc(C(N)=O)[c]n1 + [H], 464.9

vinyl: C=CCNC(=O)NCC(F)(F)F, [CH2]C=C + [NH]C(=O)NCC(F)(F)F, 322.3
phenyl: O=C(NCc1ccccc1)NCC(F)(F)F, [NH]C(=O)NCC(F)(F)F + [CH2]c1ccccc1, 333.4
methylthio: CSCNC(=O)NCC(F)(F)F, [CH2]SC + [NH]C(=O)NCC(F)(F)F, 358.0
formyl: O=CCNC(=O)NCC(F)(F)F, [CH2]C=O + [NH]C(=O)NCC(F)(F)F, 358.5
mercapto: O=C(NCS)NCC(F)(F)F, [NH]C(=O)NCC(F)(F)F + [CH2]S, 363.4
acetyl: CC(=O)CNC(=O)NCC(F)(F)F, [CH2]C(C)=O + [NH]C(=O)NCC(F)(F)F, 367.3
carboxy: O=C(O)CNC(=O)NCC(F)(F)F, [CH2]C(=O)O + [NH]C(=O)NCC(F)(F)F, 368.2
methoxycarbonyl: COC(=O)CNC(=O)NCC(F)(F)F, [CH2]C(=O)OC + [NH]C(=O)NCC(F)(F)F, 369.2
dimethylamino: CN(C)CNC(=O)NCC(F)(F)F, [CH2]N(C)C + [NH]C(=O)NCC(F)(F)F, 371.5
amino: NCNC(=O)NCC(F)(F)F, [CH2]N + [NH]C(=O)NCC(F)(F)F, 372.4
cyclopropyl: O=C(NCC1CC1)NCC(F)(F)F, [NH]C(=O)NCC(F)(F)F + [CH2]C1CC1, 374.5
H: CNC(=O)NCC(F)(F)F, [CH3] + [NH]C(=O)NCC(F)(F)F, 378.4
chloro: O=C(NCCl)NCC(F)(F)F, [NH]C(=O)NCC(F)(F)F + [CH2]Cl, 381.7
methyl: CCNC(=O)NCC(F)(F)F, [CH2]C + [NH]C(=O)NCC(F)(F)F, 383.4
isopropyl: CC(C)CNC(=O)NCC(F)(F)F, [CH2]C(C)C + [NH]C(=O)NCC(F)(F)F, 387.5
nitro: O=C(NC[N+](=O)[O-])NCC(F)(F)F, [NH]C(=O)NCC(F)(F)F + [CH2][N+](=O)[O-], 391.3
benzyl: O=C(NCCc1ccccc1)NCC(F)(F)F, [NH]C(=O)NCC(F)(F)F + [CH2]Cc1ccccc1, 396.3
aminomethyl: NCCNC(=O)NCC(F)(F)F, [CH2]CN + [NH]C(=O)NCC(F)(F)F, 396.5
methylsulfonyl: CS(=O)(=O)CNC(=O)NCC(F)(F)F, [CH2]S(C)(=O)=O + [NH]C(=O)NCC(F)(F)F, 402.0
fluoro: O=C(NCF)NCC(F)(F)F, [NH]C(=O)NCC(F)(F)F + [CH2]F, 408.3